Computed conformers (isolated molecules, atoms numbered as in the SMILES, hydrogens last, ±0.1 kcal/mol)

NCOC[C@H]1CO1:

| conformer | shape | energy above the lowest (kcal/mol) |
| --- | --- | --- |
| 1 | H8-N1-C2-O3 65°; N1-C2-O3-C4 -82°; C2-O3-C4-C5 81°; O3-C4-C5-C6 -155°; hydrogen bond N1-H···O7 2.13 Å | 0.00 |
| 2 | H8-N1-C2-O3 -57°; N1-C2-O3-C4 174°; C2-O3-C4-C5 72°; O3-C4-C5-C6 -155° | 0.87 |
| 3 | H8-N1-C2-O3 -63°; N1-C2-O3-C4 -179°; C2-O3-C4-C5 -93°; O3-C4-C5-C6 -24° | 1.33 |
| 4 | H8-N1-C2-O3 60°; N1-C2-O3-C4 179°; C2-O3-C4-C5 176°; O3-C4-C5-C6 95° | 1.43 |
| 5 | H8-N1-C2-O3 59°; N1-C2-O3-C4 -180°; C2-O3-C4-C5 178°; O3-C4-C5-C6 -154° | 1.46 |

16
NCOC[C@H]1CO1 conformer 1, 0.00 kcal/mol
N 0.3294 -0.3901 2.1542
C 0.5072 -1.4461 1.2106
O 1.1484 -1.1169 -0.0254
C 0.3082 -0.5357 -0.9940
C 0.0794 0.9345 -0.8029
C -1.1202 1.5738 -1.3386
O -1.0005 1.3118 0.0622
H -0.3040 0.3193 1.8147
H 1.2109 0.0409 2.3908
H -0.4696 -1.8828 0.9897
H 1.1506 -2.2049 1.6476
H -0.6640 -1.0419 -1.0207
H 0.8028 -0.6864 -1.9547
H 0.9718 1.5365 -0.6733
H -1.0922 2.6202 -1.6103
H -1.8581 0.9679 -1.8498

16
NCOC[C@H]1CO1 conformer 2, 0.87 kcal/mol
N -2.3496 0.0980 -1.8129
C -1.3719 0.2909 -0.7975
O -0.0582 0.0017 -1.2898
C 0.9556 0.3079 -0.3600
C 0.9958 -0.6412 0.8008
C 1.5457 -0.2223 2.0875
O 0.1338 -0.3348 1.9036
H -2.1445 0.6736 -2.6174
H -2.3608 -0.8649 -2.1173
H -1.3938 1.3308 -0.4600
H -1.5995 -0.3533 0.0521
H 1.8967 0.2483 -0.9066
H 0.8376 1.3280 0.0262
H 1.0211 -1.6946 0.5444
H 1.9093 0.7918 2.1995
H 1.9824 -0.9600 2.7473

16
NCOC[C@H]1CO1 conformer 3, 1.33 kcal/mol
N -1.8612 0.8973 1.7497
C -1.3451 0.7166 0.4383
O 0.0842 0.8557 0.4212
C 0.6333 0.7007 -0.8648
C 1.0617 -0.7130 -1.1576
C 1.3973 -1.6475 -0.0900
O 0.1508 -1.7491 -0.7951
H -1.5128 0.1832 2.3729
H -1.5889 1.7963 2.1215
H -1.6127 -0.2734 0.0721
H -1.7677 1.4761 -0.2248
H -0.0772 1.0300 -1.6313
H 1.5118 1.3454 -0.9317
H 1.5276 -0.8519 -2.1289
H 1.3062 -1.3131 0.9339
H 2.0926 -2.4533 -0.2854

16
NCOC[C@H]1CO1 conformer 4, 1.43 kcal/mol
N -1.9705 -2.2891 0.2651
C -1.4877 -1.1643 -0.4592
O -0.5156 -0.4370 0.2866
C -0.0175 0.6622 -0.4422
C 0.9243 1.4160 0.4440
C 2.3593 1.1646 0.3891
O 1.7912 2.3222 -0.2359
H -2.3965 -1.9956 1.1327
H -1.2124 -2.9172 0.4906
H -2.3235 -0.4999 -0.6960
H -1.0360 -1.5041 -1.3958
H -0.8374 1.3188 -0.7578
H 0.5166 0.3350 -1.3418
H 0.4994 1.8007 1.3639
H 2.7322 0.4154 -0.2976
H 2.9740 1.3724 1.2545

C[Si](C)(C)c1ccsc1:

| conformer | shape | energy above the lowest (kcal/mol) |
| --- | --- | --- |
| 1 | C1-Si2-C5-C6 180° | 0.00 |
| 2 | C1-Si2-C5-C6 -120° | 0.56 |

C#C[C@H]1CCC[C@H](C#N)N1:

| conformer | shape | energy above the lowest (kcal/mol) |
| --- | --- | --- |
| 1 | C2 on C3 axial; C8 on C7 equatorial | 0.00 |
| 2 | C2 on C3 equatorial; C8 on C7 axial | 2.04 |
| 3 | differs in other angles | 6.11 |

C#C[C@H]1CCC[C@@H](C#N)N1:

| conformer | shape | energy above the lowest (kcal/mol) |
| --- | --- | --- |
| 1 | C2 on C3 equatorial; C8 on C7 equatorial | 0.00 |
| 2 | differs in other angles | 6.08 |
| 3 | differs in other angles | 6.74 |